Relaxed molecules: computed positions (Å); atoms in the order of the SMILES, hydrogens last

## CN(C)[C@@H](O)/C=C/N

atom x y z
C1 0.086 -1.084 -1.698
N2 1.097 -0.564 -0.796
C3 1.533 0.757 -1.225
C4 0.651 -0.594 0.594
O5 1.781 -0.440 1.429
C6 -0.345 0.447 0.988
C7 -1.624 0.142 1.227
N8 -2.651 1.047 1.479
H9 -0.192 -2.094 -1.398
H10 -0.822 -0.464 -1.718
H11 0.496 -1.126 -2.705
H12 2.063 0.666 -2.172
H13 2.212 1.174 -0.486
H14 0.694 1.451 -1.368
H15 0.198 -1.583 0.735
H16 2.470 -0.981 1.030
H17 0.002 1.472 1.055
H18 -1.949 -0.891 1.173
H19 -2.336 1.963 1.755
H20 -3.362 0.703 2.101

Double bond: C6=C7

Angles: C1–N2–C3 111°, C1–N2–C4 112°, C3–N2–C4 113°, N2–C4–O5 108°, N2–C4–C6 116°, O5–C4–C6 108°, C4–C6–C7 122°, C6–C7–N8 126°

C4 [C@@H]: H15, O5, C6 clockwise seen from N2
C6=C7 E: C4 and N8 on opposite sides

## N[C@@H](C(=O)NCB(O)O)[C@@H]1CO1

atom x y z
N1 -2.466 -1.695 0.297
C2 -1.507 -0.936 -0.487
C3 -0.897 0.132 0.408
O4 -0.569 -0.127 1.557
N5 -0.696 1.333 -0.162
C6 0.097 2.356 0.506
B7 1.657 2.062 0.513
O8 2.239 1.023 -0.129
O9 2.437 2.950 1.189
C10 -0.395 -1.797 -1.062
C11 0.792 -2.175 -0.302
O12 0.865 -1.168 -1.337
H13 -2.698 -2.569 -0.156
H14 -2.046 -1.902 1.195
H15 -2.030 -0.459 -1.319
H16 -0.930 1.445 -1.132
H17 -0.102 3.311 0.019
H18 -0.257 2.451 1.533
H19 1.640 0.407 -0.575
H20 3.364 2.707 1.145
H21 -0.716 -2.468 -1.853
H22 0.917 -1.792 0.702
H23 1.303 -3.094 -0.550

Double bond: C3=O4

Angles: N1–C2–C3 108°, N1–C2–C10 113°, C3–C2–C10 109°, C2–C3–O4 121°, C2–C3–N5 116°, O4–C3–N5 123°, C3–N5–C6 121°, N5–C6–B7 114°, C6–B7–O8 124°, C6–B7–O9 116°, O8–B7–O9 119°, C2–C10–C11 123°, C2–C10–O12 118°, C11–C10–O12 60°, C10–C11–O12 59°, C10–O12–C11 61°

C2 [C@@H]: H15, C3, C10 clockwise seen from N1

## C/C=C/C=N/C(C)C

atom x y z
C1 0.743 1.512 3.842
C2 0.726 0.579 2.678
C3 0.178 0.853 1.489
C4 0.191 -0.099 0.389
N5 -0.338 0.172 -0.738
C6 -0.270 -0.853 -1.769
C7 0.486 -0.293 -2.963
C8 -1.687 -1.250 -2.152
H9 0.239 1.070 4.701
H10 0.249 2.451 3.599
H11 1.766 1.730 4.151
H12 1.195 -0.391 2.818
H13 -0.303 1.806 1.298
H14 0.679 -1.063 0.578
H15 0.260 -1.740 -1.392
H16 -0.023 0.594 -3.340
H17 1.500 -0.011 -2.682
H18 0.538 -1.033 -3.761
H19 -1.673 -2.000 -2.942
H20 -2.232 -0.376 -2.508
H21 -2.221 -1.657 -1.295

Double bonds: C2=C3, C4=N5

Angles: C1–C2–C3 125°, C2–C3–C4 122°, C3–C4–N5 122°, C4–N5–C6 117°, N5–C6–C7 109°, N5–C6–C8 109°, C7–C6–C8 111°

C2=C3 E: C1 and C4 on opposite sides
C4=N5 E: C3 and C6 on opposite sides

## O=C/C=C/O

atom x y z
O1 2.448 0.904 -0.014
C2 1.530 0.135 0.178
C3 0.141 0.415 -0.157
C4 -0.791 -0.514 0.100
O5 -2.108 -0.423 -0.143
H6 1.712 -0.855 0.636
H7 -0.096 1.370 -0.606
H8 -0.534 -1.464 0.550
H9 -2.302 0.431 -0.543

Double bonds: O1=C2, C3=C4

Angles: O1–C2–C3 124°, C2–C3–C4 119°, C3–C4–O5 127°

C3=C4 E: C2 and O5 on opposite sides

## C=C/C=C(/CC=C)C(=O)CC(=O)O

atom x y z
C1 2.408 -1.764 2.921
C2 1.945 -1.158 1.819
C3 0.525 -0.921 1.639
C4 -0.108 -0.342 0.596
C5 -1.614 -0.209 0.586
C6 -2.051 1.228 0.630
C7 -2.852 1.798 -0.269
C8 0.642 0.174 -0.577
O9 1.765 0.650 -0.469
C10 -0.052 0.094 -1.918
C11 0.762 0.312 -3.190
O12 0.300 0.013 -4.257
O13 1.964 0.868 -3.065
H14 3.463 -1.948 3.060
H15 1.738 -2.081 3.709
H16 2.628 -0.832 1.049
H17 -0.105 -1.295 2.443
H18 -2.001 -0.734 1.461
H19 -2.048 -0.691 -0.291
H20 -1.670 1.816 1.459
H21 -3.248 1.237 -1.105
H22 -3.139 2.837 -0.187
H23 -0.844 0.850 -1.918
H24 -0.560 -0.864 -2.022
H25 2.157 0.962 -2.109

Double bonds: C1=C2, C3=C4, C6=C7, C8=O9, C11=O12

Angles: C1–C2–C3 121°, C2–C3–C4 129°, C3–C4–C5 121°, C3–C4–C8 121°, C5–C4–C8 118°, C4–C5–C6 112°, C5–C6–C7 124°, C4–C8–O9 122°, C4–C8–C10 117°, O9–C8–C10 121°, C8–C10–C11 119°, C10–C11–O12 120°, C10–C11–O13 118°, O12–C11–O13 122°

C3=C4 Z: C2 and C8 on the same side

## CC(C)(C)COC(=N)CBr

atom x y z
C1 -2.003 0.628 -0.194
C2 -0.781 0.317 -1.056
C3 -0.018 1.602 -1.367
C4 -1.226 -0.345 -2.359
C5 0.125 -0.672 -0.344
O6 0.568 -0.087 0.889
C7 1.386 -0.850 1.634
N8 1.747 -2.006 1.278
C9 1.730 -0.062 2.874
Br10 2.922 -0.995 4.067
H11 -1.710 1.106 0.739
H12 -2.551 -0.285 0.045
H13 -2.679 1.299 -0.726
H14 0.303 2.096 -0.452
H15 -0.652 2.293 -1.924
H16 0.865 1.392 -1.971
H17 -1.884 0.323 -2.914
H18 -1.771 -1.270 -2.165
H19 -0.370 -0.580 -2.993
H20 -0.400 -1.602 -0.120
H21 0.999 -0.916 -0.949
H22 2.360 -2.410 1.979
H23 0.825 0.159 3.433
H24 2.215 0.868 2.599

Double bond: C7=N8

Angles: C1–C2–C3 110°, C1–C2–C4 110°, C1–C2–C5 110°, C3–C2–C4 110°, C3–C2–C5 110°, C4–C2–C5 107°, C2–C5–O6 109°, C5–O6–C7 116°, O6–C7–N8 123°, O6–C7–C9 107°, N8–C7–C9 130°, C7–C9–Br10 113°